## Bond dissociation enthalpies of CC(=O)OC(N)C(=O)NCS(C)(=O)=O (calculated, isolated molecules, 298.15 K, machine-learned potential, ±0.6 kcal/mol)

{"bond": "C-C", "radicals_formed": "[CH3] + CS(=O)(=O)CNC(=O)C(N)O[C]=O", "bond_dissociation_enthalpy_kcal_per_mol": 96.1}
{"bond": "C-O", "radicals_formed": "C[C]=O + CS(=O)(=O)CNC(=O)C(N)[O]", "bond_dissociation_enthalpy_kcal_per_mol": 100.3}
{"bond": "C-O", "radicals_formed": "CC([O])=O + CS(=O)(=O)CNC(=O)[CH]N", "bond_dissociation_enthalpy_kcal_per_mol": 78.8}
{"bond": "C-N", "radicals_formed": "CC(=O)O[CH]C(=O)NCS(C)(=O)=O + [NH2]", "bond_dissociation_enthalpy_kcal_per_mol": 87.2}
{"bond": "C-C", "radicals_formed": "CC(=O)O[CH]N + CS(=O)(=O)CN[C]=O", "bond_dissociation_enthalpy_kcal_per_mol": 87.1}
{"bond": "C-N", "radicals_formed": "CC(=O)OC(N)[C]=O + CS(=O)(=O)C[NH]", "bond_dissociation_enthalpy_kcal_per_mol": 102.2}
{"bond": "C-N", "radicals_formed": "CC(=O)OC(N)C([NH])=O + [CH2]S(C)(=O)=O", "bond_dissociation_enthalpy_kcal_per_mol": 102.7}
{"bond": "C-S", "radicals_formed": "[CH2]NC(=O)C(N)OC(C)=O + C[S](=O)=O", "bond_dissociation_enthalpy_kcal_per_mol": 65.1}
{"bond": "C-S", "radicals_formed": "CC(=O)OC(N)C(=O)NC[S](=O)=O + [CH3]", "bond_dissociation_enthalpy_kcal_per_mol": 72.1}
{"bond": "C-H", "radicals_formed": "[CH2]C(=O)OC(N)C(=O)NCS(C)(=O)=O + [H]", "bond_dissociation_enthalpy_kcal_per_mol": 100.0}
{"bond": "C-H", "radicals_formed": "CC(=O)O[C](N)C(=O)NCS(C)(=O)=O + [H]", "bond_dissociation_enthalpy_kcal_per_mol": 89.8}
{"bond": "N-H", "radicals_formed": "CC(=O)OC([NH])C(=O)NCS(C)(=O)=O + [H]", "bond_dissociation_enthalpy_kcal_per_mol": 102.7}
{"bond": "N-H", "radicals_formed": "CC(=O)OC(N)C(=O)[N]CS(C)(=O)=O + [H]", "bond_dissociation_enthalpy_kcal_per_mol": 112.8}
{"bond": "C-H", "radicals_formed": "CC(=O)OC(N)C(=O)N[CH]S(C)(=O)=O + [H]", "bond_dissociation_enthalpy_kcal_per_mol": 95.1}
{"bond": "C-H", "radicals_formed": "[CH2]S(=O)(=O)CNC(=O)C(N)OC(C)=O + [H]", "bond_dissociation_enthalpy_kcal_per_mol": 105.0}